Reaction thermochemistry, computed (isolated molecules, 298.15 K, ±0.03 eV)

reaction: type | ΔH (eV)
O=C(O)c1cscc1Cc1ccccc1 + O[N+](=O)[O-] ⇌ O=C(O)c1cscc1Cc1cccc([N+](=O)[O-])c1 + O: nitration of the aromatic ring with nitric acid | -1.346
O=C(O)c1cscc1Cl + CN ⇌ CNC(=O)c1cscc1Cl + O: condensation of the acid with methylamine | -0.384
O=C(O)c1cscc1F + CN ⇌ CNC(=O)c1cscc1F + O: condensation of the acid with methylamine | -0.410
O=C(O)c1cscc1O ⇌ Oc1ccsc1 + O=C=O: loss of carbon dioxide | 0.054